**Vibrations, computed (gas phase, harmonic)**

**CS[C@@H]1C(=O)NC(=O)[C@H]1C#N, C6H6N2O2S**

Harmonic vibrations (cm^-1): 23, 70, 123, 129, 141, 172, 178, 262, 288, 374, 438, 461, 564, 620, 637, 661, 690, 729, 737, 849, 878, 938, 976, 990, 1025, 1074, 1188, 1215, 1226, 1277, 1327, 1363, 1365, 1381, 1470, 1492, 1810, 1856, 2300, 3055, 3084, 3106, 3148, 3168, 3619
Zero-point energy: 75.0 kcal/mol
Entropy at 298.15 K (vibrations below 60 cm^-1 counted as 60): 432.8 J/(mol K)
Rotational constants (GHz): 1.410, 0.746, 0.627

**CS[C@@H]1C(=O)NC(=O)[C@@H]1C1CC1, C8H11NO2S**

Harmonic vibrations (cm^-1): 42, 62, 75, 135, 140, 154, 182, 188, 261, 286, 328, 393, 421, 560, 596, 638, 655, 697, 729, 740, 765, 792, 840, 884, 892, 925, 946, 986, 1002, 1011, 1056, 1067, 1078, 1133, 1173, 1198, 1210, 1220, 1234, 1247, 1292, 1302, 1359, 1364, 1373, 1440, 1470, 1477, 1492, 1521, 1796, 1840, 3024, 3051, 3098, 3142, 3145, 3154, 3163, 3173, 3234, 3248, 3626
Zero-point energy: 115.4 kcal/mol
Entropy at 298.15 K (vibrations below 60 cm^-1 counted as 60): 457.6 J/(mol K)
Rotational constants (GHz): 1.145, 0.713, 0.496

**CS[C@@H]1C(=O)NC(=O)[C@H]1C1CC1, C8H11NO2S**

Harmonic vibrations (cm^-1): 26, 61, 74, 129, 136, 146, 172, 179, 249, 293, 332, 377, 411, 570, 623, 637, 668, 691, 716, 737, 779, 828, 842, 882, 895, 933, 962, 986, 992, 1002, 1057, 1078, 1084, 1134, 1159, 1199, 1200, 1220, 1228, 1251, 1292, 1302, 1360, 1366, 1375, 1426, 1470, 1477, 1494, 1520, 1797, 1840, 3051, 3068, 3090, 3143, 3146, 3149, 3157, 3163, 3235, 3249, 3621
Zero-point energy: 115.4 kcal/mol
Entropy at 298.15 K (vibrations below 60 cm^-1 counted as 60): 460.1 J/(mol K)
Rotational constants (GHz): 1.157, 0.636, 0.500

**CS[C@@H]1C(=O)NC(=O)[C@H]1[C@H]1CO1, C7H9NO3S**

Harmonic vibrations (cm^-1): 20, 60, 82, 133, 145, 163, 168, 203, 259, 267, 386, 391, 511, 552, 623, 643, 661, 687, 735, 750, 796, 845, 885, 920, 942, 964, 987, 1000, 1075, 1102, 1112, 1174, 1181, 1193, 1215, 1250, 1280, 1299, 1343, 1361, 1376, 1385, 1437, 1470, 1494, 1535, 1798, 1840, 3052, 3065, 3080, 3125, 3132, 3144, 3167, 3237, 3622
Zero-point energy: 100.5 kcal/mol
Entropy at 298.15 K (vibrations below 60 cm^-1 counted as 60): 452.7 J/(mol K)
Rotational constants (GHz): 1.354, 0.599, 0.529

**CS[C@@H]1C(=O)NC(=O)[C@H]1CC(=O)O, C7H9NO4S**

Harmonic vibrations (cm^-1): 24, 48, 75, 92, 120, 150, 159, 169, 216, 238, 278, 311, 414, 478, 508, 557, 607, 629, 631, 658, 662, 680, 736, 765, 827, 843, 905, 938, 956, 987, 1009, 1060, 1128, 1169, 1196, 1204, 1244, 1252, 1324, 1329, 1344, 1359, 1374, 1384, 1433, 1460, 1470, 1498, 1800, 1810, 1844, 3045, 3051, 3069, 3083, 3115, 3143, 3169, 3623, 3769
Zero-point energy: 103.5 kcal/mol
Entropy at 298.15 K (vibrations below 60 cm^-1 counted as 60): 479.2 J/(mol K)
Rotational constants (GHz): 1.004, 0.529, 0.443

**CS[C@@H]1C(=O)NC(=O)[C@@H]1CCO, C7H11NO3S**

Harmonic vibrations (cm^-1): 50, 74, 106, 121, 143, 162, 186, 198, 225, 258, 280, 372, 414, 429, 497, 573, 585, 638, 647, 690, 727, 739, 784, 869, 878, 911, 960, 987, 992, 1008, 1067, 1119, 1146, 1171, 1210, 1226, 1239, 1275, 1315, 1327, 1361, 1366, 1374, 1389, 1404, 1442, 1470, 1493, 1495, 1523, 1796, 1839, 3024, 3025, 3047, 3054, 3082, 3099, 3120, 3147, 3166, 3624, 3767
Zero-point energy: 115.4 kcal/mol
Entropy at 298.15 K (vibrations below 60 cm^-1 counted as 60): 461.4 J/(mol K)
Rotational constants (GHz): 0.916, 0.829, 0.505